Heats of reaction (calculated, gas phase, 298.15 K, ±3 kJ/mol)

| reaction | reaction enthalpy (kJ/mol) | ΔG (kJ/mol) |
| --- | --- | --- |
| CS(=O)(=O)c1ccc(O)[nH]1 + nitric acid (O[N+](=O)[O-]) → CS(=O)(=O)c1[nH]c(O)cc1[N+](=O)[O-] + water (O) | -110.7 | -102.4 |
| CS(=O)(=O)c1ccc(O)[nH]1 + chlorine (ClCl) → CS(=O)(=O)c1[nH]c(O)cc1Cl + hydrogen chloride (Cl) | -108.2 | -105.6 |
| CS(=O)(=O)c1ccc(O)[nH]1 + nitric acid (O[N+](=O)[O-]) → CS(=O)(=O)c1cc([N+](=O)[O-])c(O)[nH]1 + water (O) | -146.2 | -136.6 |
| CS(=O)(=O)c1ccc(O)[nH]1 + chlorine (ClCl) → O=S(=O)(CCl)c1ccc(O)[nH]1 + hydrogen chloride (Cl) | -99.5 | -96.8 |